**Computed geometry (isolated molecules, Å, at the energy minimum)**

26
C8H12N4O2
H 0.82 2.52 -3.18
H 0.69 -1.78 -2.99
H -0.31 0.96 0.85
C 0.46 -1.17 -2.13
H 1.45 -3.60 3.34
C -0.09 0.35 -0.00
O -0.37 -0.09 2.83
N 0.11 -1.72 1.29
H 0.28 -2.72 1.22
N 0.46 -3.59 3.17
C -0.01 0.87 -1.30
O -0.22 2.18 -1.43
C -0.13 -2.33 3.62
C -0.16 2.72 -2.76
C -0.14 -1.25 2.55
N 0.27 0.14 -2.37
H -1.43 4.36 -2.21
H -1.18 -2.50 3.87
H -0.90 2.21 -3.38
H 0.34 -1.89 4.50
H 0.06 -4.37 3.66
C 0.14 -1.01 0.10
H 0.30 4.68 -2.02
C -0.45 4.19 -2.64
N 0.42 -1.79 -0.97
H -0.42 4.65 -3.63
SMILES: CCOc1cc(NC(=O)CN)ncn1

21
C8H10N2O
C 0.34 1.43 -1.44
N 0.38 0.04 -1.48
O 0.48 2.07 -2.47
C 0.57 -1.69 1.80
C -0.03 3.44 -0.16
H -0.21 1.44 0.51
H 0.78 3.94 -0.68
H -1.25 -2.01 -1.59
H -0.48 -3.47 2.37
H 1.53 0.04 0.94
H -0.97 3.74 -0.63
C 0.81 -0.76 0.79
H -0.02 3.75 0.88
H -1.63 -3.69 0.18
C -0.31 -2.75 1.59
N 0.18 2.01 -0.22
C -0.95 -2.87 0.36
C 0.14 -0.86 -0.43
C -0.74 -1.93 -0.64
H 0.28 -0.30 -2.42
H 1.09 -1.59 2.74
SMILES: CNC(=O)Nc1ccccc1

16
C4H10N2
H -1.42 -1.07 0.79
N 0.97 1.66 0.09
H 0.10 3.08 1.40
H -0.88 -3.40 0.05
H -1.06 0.06 -1.39
H 0.69 -0.22 -1.25
H -1.52 -2.46 -1.29
N -0.16 1.14 0.11
C -0.52 -1.27 0.21
H 0.21 -2.77 -1.18
H 0.30 -1.38 0.92
C -0.24 -0.08 -0.69
C 1.05 2.86 0.91
H 1.84 2.72 1.64
H 1.34 3.69 0.26
C -0.69 -2.55 -0.60
SMILES: CCC/N=N/C

16
C7H5N3O
N 0.59 -0.90 0.78
C -1.15 0.17 2.01
H -2.26 1.68 0.95
H 2.17 -1.80 -0.51
C -0.73 0.80 -0.27
H 0.16 -1.37 2.73
H 2.67 -1.52 -2.16
C -1.47 0.96 0.91
C 1.13 -0.37 -1.52
C -0.12 -0.74 1.89
H -1.70 0.27 2.93
C -1.09 1.63 -1.38
O 0.93 0.28 -2.53
N 2.07 -1.31 -1.38
N -1.50 2.37 -2.17
C 0.30 -0.15 -0.28
SMILES: N#Cc1cccnc1C(N)=O

23
C6H10N4O2S
O -1.61 1.71 -1.83
O -2.24 1.80 0.58
C 0.28 1.56 -0.04
H -1.80 -3.33 0.84
N 1.58 -0.38 -0.14
H 2.10 1.41 -1.19
C -1.70 -2.43 0.25
N -1.41 -1.18 -1.55
C 1.82 0.17 1.20
H 2.39 -0.87 -0.50
H 0.84 1.94 2.04
H 2.75 0.75 1.25
N -1.50 -2.44 -1.08
H -0.22 0.55 1.82
S -1.42 1.29 -0.47
N -1.73 -1.19 0.69
C 0.62 1.09 1.39
H 1.87 -0.62 1.94
H 0.38 2.63 -0.18
H 0.77 0.47 -1.90
C -1.56 -0.48 -0.45
C 1.24 0.77 -0.96
H -1.44 -3.22 -1.71
SMILES: O=S(=O)(c1nc[nH]n1)[C@H]1CCNC1

17
C7H9N
H -0.59 -2.98 -0.15
C -0.22 -2.39 0.69
H 0.64 2.13 0.83
C 0.47 0.02 0.38
H -1.75 1.18 -0.89
H -1.45 2.86 -0.27
H 1.51 -0.27 0.54
H -0.77 -2.72 1.57
C 0.28 1.94 -1.32
C 1.19 -2.71 0.89
H 0.75 2.90 -1.51
C 0.22 1.45 0.10
H 0.43 1.20 -2.09
N 2.31 -2.94 1.04
C -1.03 1.92 -0.58
H -1.51 -0.66 0.31
C -0.47 -0.92 0.44
SMILES: N#CC/C=C/C1CC1